Effects of one substituent, computed (isolated molecules, 298.15 K, machine-learned potential, ±0.5 kcal/mol)

Addition of hydrogen cyanide to the carbonyl group with C#N:

{"substituent": "hydroxy", "molecule": "O=C(CO)C(O)Oc1ccccc1", "product": "N#CC(O)(CO)C(O)Oc1ccccc1", "reaction_enthalpy_kcal_per_mol": -12.8}
{"substituent": "fluoro", "molecule": "O=C(CF)C(O)Oc1ccccc1", "product": "N#CC(O)(CF)C(O)Oc1ccccc1", "reaction_enthalpy_kcal_per_mol": -13.9}
{"substituent": "2-furyl", "molecule": "O=C(Cc1ccco1)C(O)Oc1ccccc1", "product": "N#CC(O)(Cc1ccco1)C(O)Oc1ccccc1", "reaction_enthalpy_kcal_per_mol": -11.3}
{"substituent": "vinyl", "molecule": "C=CCC(=O)C(O)Oc1ccccc1", "product": "C=CCC(O)(C#N)C(O)Oc1ccccc1", "reaction_enthalpy_kcal_per_mol": -13.5}
{"substituent": "cyanomethyl", "molecule": "N#CCCC(=O)C(O)Oc1ccccc1", "product": "N#CCCC(O)(C#N)C(O)Oc1ccccc1", "reaction_enthalpy_kcal_per_mol": -12.5}
{"substituent": "carboxy", "molecule": "O=C(O)CC(=O)C(O)Oc1ccccc1", "product": "N#CC(O)(CC(=O)O)C(O)Oc1ccccc1", "reaction_enthalpy_kcal_per_mol": -13.9}
{"substituent": "H", "molecule": "CC(=O)C(O)Oc1ccccc1", "product": "CC(O)(C#N)C(O)Oc1ccccc1", "reaction_enthalpy_kcal_per_mol": -12.7}

Bond dissociation enthalpy:

{"substituent": "methoxy", "molecule": "COCNC(=O)NCS", "product": "CO[CH]NC(=O)NCS + [H]", "bond_dissociation_enthalpy_kcal_per_mol": 96.3}
{"substituent": "methyl", "molecule": "CCNC(=O)NCS", "product": "C[CH]NC(=O)NCS + [H]", "bond_dissociation_enthalpy_kcal_per_mol": 95.3}
{"substituent": "dimethylamino", "molecule": "CN(C)CNC(=O)NCS", "product": "CN(C)[CH]NC(=O)NCS + [H]", "bond_dissociation_enthalpy_kcal_per_mol": 92.7}
{"substituent": "acetamido", "molecule": "CC(=O)NCNC(=O)NCS", "product": "CC(=O)N[CH]NC(=O)NCS + [H]", "bond_dissociation_enthalpy_kcal_per_mol": 92.9}
{"substituent": "methylthio", "molecule": "CSCNC(=O)NCS", "product": "CS[CH]NC(=O)NCS + [H]", "bond_dissociation_enthalpy_kcal_per_mol": 91.4}
{"substituent": "aminomethyl", "molecule": "NCCNC(=O)NCS", "product": "NC[CH]NC(=O)NCS + [H]", "bond_dissociation_enthalpy_kcal_per_mol": 91.6}
{"substituent": "methoxycarbonyl", "molecule": "COC(=O)CNC(=O)NCS", "product": "COC(=O)[CH]NC(=O)NCS + [H]", "bond_dissociation_enthalpy_kcal_per_mol": 86.4}
{"substituent": "nitro", "molecule": "O=C(NCS)NC[N+](=O)[O-]", "product": "O=C(N[CH][N+](=O)[O-])NCS + [H]", "bond_dissociation_enthalpy_kcal_per_mol": 88.1}
{"substituent": "trifluoromethyl", "molecule": "O=C(NCS)NCC(F)(F)F", "product": "O=C(N[CH]C(F)(F)F)NCS + [H]", "bond_dissociation_enthalpy_kcal_per_mol": 94.8}
{"substituent": "tert-butyl", "molecule": "CC(C)(C)CNC(=O)NCS", "product": "CC(C)(C)[CH]NC(=O)NCS + [H]", "bond_dissociation_enthalpy_kcal_per_mol": 97.3}
{"substituent": "acetyl", "molecule": "CC(=O)CNC(=O)NCS", "product": "CC(=O)[CH]NC(=O)NCS + [H]", "bond_dissociation_enthalpy_kcal_per_mol": 79.8}
{"substituent": "chloro", "molecule": "O=C(NCS)NCCl", "product": "O=C(N[CH]Cl)NCS + [H]", "bond_dissociation_enthalpy_kcal_per_mol": 96.5}

{"substituent": "cyclopropyl", "molecule": "CC(CC(=O)O)CC1CC1", "product": "C[CH]CC(=O)O + [CH2]C1CC1", "bond_dissociation_enthalpy_kcal_per_mol": 85.5}
{"substituent": "methoxy", "molecule": "COCC(C)CC(=O)O", "product": "[CH2]OC + C[CH]CC(=O)O", "bond_dissociation_enthalpy_kcal_per_mol": 86.1}
{"substituent": "hydroxy", "molecule": "CC(CO)CC(=O)O", "product": "C[CH]CC(=O)O + [CH2]O", "bond_dissociation_enthalpy_kcal_per_mol": 86.6}
{"substituent": "chloro", "molecule": "CC(CCl)CC(=O)O", "product": "C[CH]CC(=O)O + [CH2]Cl", "bond_dissociation_enthalpy_kcal_per_mol": 88.3}
{"substituent": "ethynyl", "molecule": "C#CCC(C)CC(=O)O", "product": "C#C[CH2] + C[CH]CC(=O)O", "bond_dissociation_enthalpy_kcal_per_mol": 78.4}
{"substituent": "hydroxymethyl", "molecule": "CC(CCO)CC(=O)O", "product": "C[CH]CC(=O)O + [CH2]CO", "bond_dissociation_enthalpy_kcal_per_mol": 88.7}
{"substituent": "dimethylamino", "molecule": "CC(CC(=O)O)CN(C)C", "product": "C[CH]CC(=O)O + [CH2]N(C)C", "bond_dissociation_enthalpy_kcal_per_mol": 81.2}
{"substituent": "amino", "molecule": "CC(CN)CC(=O)O", "product": "C[CH]CC(=O)O + [CH2]N", "bond_dissociation_enthalpy_kcal_per_mol": 82.0}
{"substituent": "benzyl", "molecule": "CC(CCc1ccccc1)CC(=O)O", "product": "C[CH]CC(=O)O + [CH2]Cc1ccccc1", "bond_dissociation_enthalpy_kcal_per_mol": 88.5}
{"substituent": "isopropyl", "molecule": "CC(C)CC(C)CC(=O)O", "product": "[CH2]C(C)C + C[CH]CC(=O)O", "bond_dissociation_enthalpy_kcal_per_mol": 87.6}
{"substituent": "methylthio", "molecule": "CSCC(C)CC(=O)O", "product": "[CH2]SC + C[CH]CC(=O)O", "bond_dissociation_enthalpy_kcal_per_mol": 81.4}
{"substituent": "aminomethyl", "molecule": "CC(CCN)CC(=O)O", "product": "C[CH]CC(=O)O + [CH2]CN", "bond_dissociation_enthalpy_kcal_per_mol": 88.7}